# Calculated conformers (gas phase, atoms numbered as in the SMILES, hydrogens last, ±0.4 kJ/mol)

## C#CCCc1cccc(O)c1

| conformer | shape | relative energy (kJ/mol) |
| --- | --- | --- |
| 1 | C2-C3-C4-C5 -179°; C3-C4-C5-C6 90°; C8-C9-O10-H20 0° | 0.00 |
| 2 | C2-C3-C4-C5 180°; C3-C4-C5-C6 88°; C8-C9-O10-H20 179° | 0.28 |
| 3 | C2-C3-C4-C5 66°; C3-C4-C5-C6 87°; C8-C9-O10-H20 -179° | 0.61 |
| 4 | C2-C3-C4-C5 65°; C3-C4-C5-C6 83°; C8-C9-O10-H20 0° | 1.34 |
| 5 | C2-C3-C4-C5 66°; C3-C4-C5-C6 -93°; C8-C9-O10-H20 -1° | 1.39 |

## COB(O)c1cc(C(=O)Nc2cnc[nH]2)nc(Br)n1

| conformer | shape | relative energy (kJ/mol) |
| --- | --- | --- |
| 1 | C1-O2-B3-O4 0°; O2-B3-O4-H23 -179°; O2-B3-C5-C6 -1°; C6-C7-C8-O9 0°; C7-C8-N10-C11 180°; hydrogen bond O4-H···N19 2.27 Å; hydrogen bond N15-H···O9 2.07 Å | 0.00 |
| 2 | C1-O2-B3-O4 1°; O2-B3-O4-H23 0°; O2-B3-C5-C6 -178°; C6-C7-C8-O9 1°; C7-C8-N10-C11 179°; hydrogen bond N15-H···O9 2.07 Å | 27.12 |

## CCOc1ccccc1[C@@H](O)[C@H](CO)c1ccccc1

| conformer | shape | relative energy (kJ/mol) |
| --- | --- | --- |
| 1 | C1-C2-O3-C4 -177°; C2-O3-C4-C5 -7°; C8-C9-C10-O11 -40°; C9-C10-O11-H31 -49°; C9-C10-C12-C13 -166°; hydrogen bond O14-H···O11 2.28 Å | 0.00 |
| 2 | C1-C2-O3-C4 178°; C2-O3-C4-C5 4°; C8-C9-C10-O11 -34°; C9-C10-O11-H31 180°; C9-C10-C12-C13 68° | 5.92 |
| 3 | C1-C2-O3-C4 179°; C2-O3-C4-C5 6°; C8-C9-C10-O11 141°; C9-C10-O11-H31 47°; C9-C10-C12-C13 65° | 8.90 |
| 4 | C1-C2-O3-C4 -177°; C2-O3-C4-C5 -11°; C8-C9-C10-O11 -43°; C9-C10-O11-H31 -53°; C9-C10-C12-C13 180° | 11.80 |
| 5 | C1-C2-O3-C4 176°; C2-O3-C4-C5 10°; C8-C9-C10-O11 -37°; C9-C10-O11-H31 77°; C9-C10-C12-C13 77° | 13.05 |